Interaction energies, computed (gas phase, molecules kept rigid in the shapes that they have in contact, zero with the same shapes far apart, ±0.1 kcal/mol)

**CSCF and hydrogen sulfide, S, S···S**

| distance (Å) | interaction energy (kcal/mol) |
| --- | --- |
| 3.56 | -1.7 |
| 3.76 | -2.9 |
| 3.96 | -3.2 |
| 4.16 | -3.0 |
| 4.36 | -2.6 |
| 4.66 | -2.1 |
| 4.96 | -1.6 |
| 5.46 | -1.0 |
| 5.96 | -0.6 |
| 6.96 | -0.3 |
| 7.96 | -0.1 |
| 9.96 | -0.1 |

**N-methylacetamide, CNC(C)=O and 2-pyridone, O=c1cccc[nH]1, O···H**

| distance (Å) | interaction energy (kcal/mol) |
| --- | --- |
| 1.34 | -7.0 |
| 1.54 | -18.1 |
| 1.74 | -20.4 |
| 1.94 | -19.2 |
| 2.14 | -16.7 |
| 2.44 | -12.8 |
| 2.74 | -9.6 |
| 3.24 | -6.0 |
| 3.74 | -3.9 |
| 4.74 | -1.9 |
| 5.74 | -1.1 |
| 7.74 | -0.5 |

**cyanide, [C-]#N and butane, CCCC, N···C**

| distance (Å) | interaction energy (kcal/mol) |
| --- | --- |
| 3.02 | -5.0 |
| 3.22 | -6.8 |
| 3.42 | -7.2 |
| 3.62 | -6.9 |
| 3.82 | -6.3 |
| 4.12 | -5.3 |
| 4.42 | -4.3 |
| 4.92 | -3.0 |
| 5.42 | -2.1 |
| 6.42 | -1.0 |
| 7.42 | -0.6 |
| 9.42 | -0.3 |